Computed isomers (isolated molecules, 298.15 K):

C12H18O (±1 kJ/mol):

isomer,ΔH relative to the lowest isomer listed (kJ/mol)
C=CC(C=C)OC/C=C/C1CCC1,0
C=CC(C=C)OC/C=C\C1CCC1,0

C13H15NO2 (±1.1 kJ/mol):

isomer,ΔH relative to the lowest isomer listed (kJ/mol)
CC(=O)N/C=C\[C@H](C=O)Cc1ccccc1,0
CC(=O)N/C=C/[C@H](C=O)Cc1ccccc1,11

C14H17F3N2OS (±1.3 kJ/mol):

isomer,ΔH relative to the lowest isomer listed (kJ/mol)
N#C[C@]1(OC(F)(F)F)CCCCC[C@H]1CNc1ccsc1,0
N#C[C@]1(OC(F)(F)F)CCCCC[C@@H]1CNc1ccsc1,2

C7H15NSi (±0.8 kJ/mol):

isomer,ΔH relative to the lowest isomer listed (kJ/mol)
CN(C)/C(=C/[SiH3])C1CC1,0
CN(C)/C(=C\[SiH3])C1CC1,13

C14H17BN2O6 (±1.4 kJ/mol):

isomer,ΔH relative to the lowest isomer listed (kJ/mol)
CC(=O)OB(O/C=N/c1ccc(C(=O)O)cn1)[C@H]1CCCCO1,0
CC(=O)OB(O/C=N\c1ccc(C(=O)O)cn1)[C@H]1CCCCO1,20

C18H23NO3 (±4 kJ/mol):

isomer,ΔH relative to the lowest isomer listed (kJ/mol)
CC(=O)Nc1cc2c(c(C(=O)OC3CCCC3)c1)CCCC2,0
CC(C)(C)N1CC[C@H](C#Cc2ccc(O)cc2)[C@H](C(=O)O)C1,211
C#Cc1ccc([C@H](O)N[C@@H]2CCCCCO2)cc1[C@@H](C)C=O,322